**Conformers (calculated, gas phase, atoms numbered as in the SMILES, hydrogens last, ±0.1 kcal/mol)**

NC(=O)[C@@H]1C[C@@H]2OC[C@@H]2[C@@]1(CCCc1nnn[nH]1)OC(F)(F)F

conformer: shape, relative energy (kcal/mol)
1: H24-N1-C2-O3 -1°; N1-C2-C4-C5 35°; C9-C10-C11-C12 172°; C10-C11-C12-C13 171°; C11-C12-C13-C14 -57°; hydrogen bond N1-H···O7 1.88 Å; hydrogen bond N18-H···O3 1.83 Å, 0.00
2: H24-N1-C2-O3 -6°; N1-C2-C4-C5 21°; C9-C10-C11-C12 57°; C10-C11-C12-C13 -168°; C11-C12-C13-C14 64°; hydrogen bond N1-H···O7 1.94 Å, 4.05
3: H24-N1-C2-O3 177°; N1-C2-C4-C5 40°; C9-C10-C11-C12 147°; C10-C11-C12-C13 75°; C11-C12-C13-C14 -84°; hydrogen bond N1-H···O7 1.88 Å; hydrogen bond N18-H···O3 1.95 Å, 4.11
4: H24-N1-C2-O3 -6°; N1-C2-C4-C5 19°; C9-C10-C11-C12 85°; C10-C11-C12-C13 -64°; C11-C12-C13-C14 -63°; hydrogen bond N1-H···O7 1.91 Å, 4.77
5: H24-N1-C2-O3 -4°; N1-C2-C4-C5 19°; C9-C10-C11-C12 61°; C10-C11-C12-C13 180°; C11-C12-C13-C14 -180°; hydrogen bond N1-H···O7 1.96 Å, 6.68

NC(=O)[C@@H]1C[C@@H]2S[C@@H]2C[C@H]1COc1cccnn1

1: H19-N1-C2-O3 -163°; N1-C2-C4-C5 93°; C9-C10-C11-O12 -69°; C10-C11-O12-C13 -79°; C11-O12-C13-C14 -180°; hydrogen bond N1-H···N18 2.11 Å, 0.00
2: H19-N1-C2-O3 1°; N1-C2-C4-C5 -144°; C9-C10-C11-O12 59°; C10-C11-O12-C13 107°; C11-O12-C13-C14 173°; hydrogen bond N1-H···N18 2.14 Å, 2.19
3: H19-N1-C2-O3 5°; N1-C2-C4-C5 76°; C9-C10-C11-O12 176°; C10-C11-O12-C13 73°; C11-O12-C13-C14 -168°, 3.04
4: H19-N1-C2-O3 -8°; N1-C2-C4-C5 53°; C9-C10-C11-O12 61°; C10-C11-O12-C13 -179°; C11-O12-C13-C14 -176°, 3.79

NC(=O)[C@@H]1C[C@@H]2S[C@H]2C[C@H]1COc1cccnn1

1: H19-N1-C2-O3 6°; N1-C2-C4-C5 -126°; C9-C10-C11-O12 54°; C10-C11-O12-C13 107°; C11-O12-C13-C14 171°; C2 on C4 equatorial; S7 on C6 equatorial; S7 on C8 equatorial; C11 on C10 equatorial; hydrogen bond N1-H···N18 2.06 Å, 0.00
2: H19-N1-C2-O3 -161°; N1-C2-C4-C5 111°; C9-C10-C11-O12 -59°; C10-C11-O12-C13 -78°; C11-O12-C13-C14 -178°; C2 on C4 equatorial; S7 on C6 equatorial; S7 on C8 equatorial; C11 on C10 equatorial; hydrogen bond N1-H···N18 2.07 Å, 0.56
3: H19-N1-C2-O3 3°; N1-C2-C4-C5 -103°; C9-C10-C11-O12 66°; C10-C11-O12-C13 -178°; C11-O12-C13-C14 178°; C2 on C4 equatorial; S7 on C6 equatorial; S7 on C8 equatorial; C11 on C10 equatorial, 2.74

NC(=O)[C@@H]1CC[C@@H](C(=O)C(F)(F)F)C1

1: H15-N1-C2-O3 1°; N1-C2-C4-C5 -89°; C6-C7-C8-O9 86°; C7-C8-C10-F11 169°, 0.00
2: H15-N1-C2-O3 175°; N1-C2-C4-C5 -124°; C6-C7-C8-O9 92°; C7-C8-C10-F11 45°, 0.30
3: H15-N1-C2-O3 -1°; N1-C2-C4-C5 -150°; C6-C7-C8-O9 92°; C7-C8-C10-F11 169°, 0.65
4: H15-N1-C2-O3 -180°; N1-C2-C4-C5 -112°; C6-C7-C8-O9 28°; C7-C8-C10-F11 -170°, 0.72
5: H15-N1-C2-O3 179°; N1-C2-C4-C5 -97°; C6-C7-C8-O9 1°; C7-C8-C10-F11 38°, 1.27

NC(=O)[C@@H]1CC[C@@H](C(=O)Nc2conn2)CCS1

1: H19-N1-C2-O3 164°; N1-C2-C4-C5 164°; C6-C7-C8-O9 102°; C7-C8-N10-C11 177°; C8-N10-C11-C12 1°, 0.00
2: H19-N1-C2-O3 10°; N1-C2-C4-C5 -166°; C6-C7-C8-O9 100°; C7-C8-N10-C11 176°; C8-N10-C11-C12 2°, 0.55
3: H19-N1-C2-O3 163°; N1-C2-C4-C5 -146°; C6-C7-C8-O9 74°; C7-C8-N10-C11 177°; C8-N10-C11-C12 1°, 0.64
4: H19-N1-C2-O3 13°; N1-C2-C4-C5 -144°; C6-C7-C8-O9 67°; C7-C8-N10-C11 179°; C8-N10-C11-C12 -1°, 0.65
5: H19-N1-C2-O3 169°; N1-C2-C4-C5 -174°; C6-C7-C8-O9 114°; C7-C8-N10-C11 179°; C8-N10-C11-C12 -1°, 1.16

NC(=O)[C@@H]1CC[C@H](C(=O)Nc2conn2)CCS1

1: H19-N1-C2-O3 7°; N1-C2-C4-C5 176°; C6-C7-C8-O9 -42°; C7-C8-N10-C11 176°; C8-N10-C11-C12 1°, 0.00
2: H19-N1-C2-O3 170°; N1-C2-C4-C5 163°; C6-C7-C8-O9 -87°; C7-C8-N10-C11 -175°; C8-N10-C11-C12 -2°, 1.58
3: H19-N1-C2-O3 6°; N1-C2-C4-C5 166°; C6-C7-C8-O9 150°; C7-C8-N10-C11 -177°; C8-N10-C11-C12 1°, 2.03
4: H19-N1-C2-O3 -5°; N1-C2-C4-C5 108°; C6-C7-C8-O9 -54°; C7-C8-N10-C11 177°; C8-N10-C11-C12 2°, 2.70
5: H19-N1-C2-O3 -3°; N1-C2-C4-C5 86°; C6-C7-C8-O9 -85°; C7-C8-N10-C11 -175°; C8-N10-C11-C12 -1°, 3.72